**Computed bonds broken and formed (isolated molecules, 298.15 K, bond dissociation enthalpies in kcal/mol, ±0.5 kcal/mol)**

CCC1CCN(C)CC1 + OO → CN1CCC(O)CC1 + CCO; broken C-C in CCC1CCN(C)CC1 88.1, O-O in OO 50.1; formed C-O in CN1CCC(O)CC1 95.9, C-O in CCO 93.9; ΔH 138.2 - 189.8 = -51.6 kcal/mol